Calculated vibrations (isolated molecules, harmonic)

ONc1cc[nH]c1COc1cc(C[C@@H]2CCCC[C@H](Cl)C2)cnn1, C17H23ClN4O2

Frequencies (harmonic, cm-1): 10, 13, 27, 36, 50, 76, 96, 121, 140, 154, 161, 173, 178, 206, 240, 242, 275, 290, 295, 304, 322, 363, 371, 381, 392, 394, 434, 455, 462, 476, 516, 537, 582, 612, 634, 645, 656, 665, 700, 721, 756, 761, 770, 774, 777, 819, 836, 855, 857, 867, 897, 905, 914, 926, 932, 937, 970, 973, 1018, 1019, 1036, 1042, 1048, 1056, 1078, 1089, 1108, 1120, 1129, 1150, 1163, 1184, 1198, 1201, 1211, 1224, 1251, 1252, 1267, 1273, 1282, 1287, 1313, 1318, 1323, 1334, 1343, 1365, 1370, 1383, 1387, 1394, 1403, 1406, 1411, 1414, 1438, 1457, 1472, 1486, 1490, 1492, 1497, 1500, 1507, 1510, 1514, 1519, 1556, 1586, 1650, 1657, 3008, 3016, 3027, 3032, 3033, 3037, 3038, 3057, 3067, 3077, 3081, 3082, 3088, 3089, 3097, 3181, 3191, 3193, 3248, 3273, 3544, 3618, 3690
Zero-point energy: 247.1 kcal/mol
Entropy at 298.15 K (vibrations below 60 cm^-1 counted as 60): 647.8 J/(mol K)
Rotational constants (GHz): 0.324, 0.117, 0.105

ONc1ccc(C(F)(F)F)c2c1CCC2, C10H10F3NO

Frequencies (harmonic, cm-1): 40, 73, 103, 141, 146, 164, 188, 220, 268, 289, 329, 343, 394, 426, 495, 503, 516, 547, 587, 621, 634, 661, 710, 743, 751, 829, 851, 874, 887, 926, 934, 972, 995, 1027, 1062, 1073, 1126, 1156, 1167, 1194, 1197, 1208, 1242, 1254, 1306, 1321, 1330, 1348, 1362, 1371, 1395, 1449, 1488, 1489, 1502, 1511, 1540, 1652, 1656, 3013, 3042, 3060, 3083, 3111, 3122, 3211, 3234, 3518, 3822
Zero-point energy: 119.8 kcal/mol
Entropy at 298.15 K (vibrations below 60 cm^-1 counted as 60): 471.3 J/(mol K)
Rotational constants (GHz): 0.969, 0.427, 0.316

ONc1ccc(/C=N/c2cc(Cl)c[nH]2)cc1O, C11H10ClN3O2

Frequencies (harmonic, cm-1): 16, 37, 49, 85, 124, 134, 175, 201, 213, 241, 270, 305, 318, 336, 360, 378, 414, 456, 457, 506, 522, 532, 553, 609, 615, 622, 678, 720, 738, 745, 767, 792, 818, 833, 886, 899, 953, 953, 979, 996, 1006, 1046, 1120, 1134, 1138, 1182, 1187, 1247, 1262, 1294, 1311, 1335, 1366, 1395, 1404, 1430, 1467, 1477, 1496, 1500, 1561, 1590, 1637, 1659, 1670, 3058, 3180, 3183, 3229, 3267, 3288, 3530, 3679, 3824, 3847
Zero-point energy: 126.2 kcal/mol
Entropy at 298.15 K (vibrations below 60 cm^-1 counted as 60): 522.9 J/(mol K)
Rotational constants (GHz): 1.575, 0.125, 0.116

ONc1ccc(/C=N\c2cc(Cl)c[nH]2)cc1O, C11H10ClN3O2

Frequencies (harmonic, cm-1): 18, 34, 49, 85, 129, 136, 177, 202, 220, 256, 288, 304, 322, 336, 365, 388, 445, 451, 471, 507, 527, 539, 586, 608, 617, 667, 687, 696, 729, 740, 767, 798, 816, 835, 884, 897, 944, 953, 961, 985, 1001, 1047, 1120, 1123, 1138, 1175, 1196, 1244, 1261, 1293, 1309, 1334, 1360, 1402, 1411, 1436, 1460, 1469, 1496, 1503, 1560, 1584, 1643, 1661, 1674, 3105, 3183, 3188, 3228, 3272, 3286, 3530, 3674, 3822, 3842
Zero-point energy: 126.4 kcal/mol
Entropy at 298.15 K (vibrations below 60 cm^-1 counted as 60): 519.1 J/(mol K)
Rotational constants (GHz): 0.710, 0.217, 0.179

ONc1ccc(CC[C@@H]2CC[C@@H]3CSCCC[C@@H]3C2)cc1, C18H27NOS

Frequencies (harmonic, cm-1): 16, 20, 32, 55, 69, 78, 114, 130, 150, 176, 200, 228, 236, 257, 275, 300, 313, 333, 355, 368, 368, 402, 415, 425, 446, 454, 458, 503, 517, 580, 598, 616, 647, 675, 702, 735, 764, 771, 790, 794, 823, 833, 839, 857, 878, 885, 898, 910, 926, 940, 956, 968, 974, 975, 997, 1015, 1028, 1034, 1046, 1048, 1079, 1099, 1109, 1120, 1122, 1137, 1140, 1156, 1176, 1194, 1196, 1202, 1230, 1233, 1236, 1261, 1266, 1266, 1289, 1294, 1299, 1319, 1332, 1336, 1340, 1342, 1359, 1365, 1375, 1380, 1382, 1387, 1396, 1398, 1407, 1408, 1417, 1439, 1461, 1481, 1484, 1488, 1492, 1493, 1497, 1500, 1502, 1507, 1553, 1638, 1667, 2993, 2998, 3007, 3008, 3015, 3017, 3022, 3035, 3036, 3037, 3047, 3048, 3049, 3055, 3064, 3066, 3073, 3082, 3086, 3100, 3103, 3162, 3169, 3179, 3223, 3520, 3829
Zero-point energy: 266.6 kcal/mol
Entropy at 298.15 K (vibrations below 60 cm^-1 counted as 60): 608.9 J/(mol K)
Rotational constants (GHz): 0.617, 0.107, 0.104

ONc1ccc(CC[C@@H]2CC[C@H]3CSCCC[C@@H]3C2)cc1, C18H27NOS

Frequencies (harmonic, cm-1): 13, 21, 36, 52, 77, 100, 112, 119, 143, 193, 199, 231, 241, 254, 274, 302, 320, 334, 348, 360, 369, 408, 413, 417, 439, 457, 475, 481, 515, 551, 568, 589, 647, 700, 710, 734, 740, 765, 780, 792, 818, 834, 843, 855, 874, 883, 911, 925, 941, 953, 961, 969, 975, 983, 1005, 1023, 1032, 1046, 1059, 1062, 1086, 1100, 1116, 1122, 1132, 1133, 1140, 1151, 1176, 1194, 1197, 1213, 1221, 1234, 1246, 1262, 1266, 1280, 1289, 1296, 1307, 1322, 1324, 1333, 1337, 1340, 1348, 1358, 1371, 1379, 1385, 1387, 1387, 1399, 1401, 1404, 1414, 1439, 1455, 1470, 1480, 1484, 1488, 1491, 1497, 1498, 1500, 1503, 1553, 1638, 1666, 2974, 2986, 2998, 3000, 3006, 3009, 3014, 3017, 3022, 3030, 3037, 3045, 3052, 3058, 3061, 3064, 3066, 3077, 3083, 3086, 3105, 3162, 3168, 3179, 3223, 3519, 3828
Zero-point energy: 266.3 kcal/mol
Entropy at 298.15 K (vibrations below 60 cm^-1 counted as 60): 607.2 J/(mol K)
Rotational constants (GHz): 0.418, 0.134, 0.116